# Conformers (computed, isolated molecules, atoms numbered as in the SMILES, hydrogens last, ±0.004 eV)

## N[C@@H]1CCC[C@@H](C[C@@H]2[C@H](S(N)(=O)=O)CCC[C@@H]2N)C1

{"conformer": "1", "shape": "H20-N1-C2-C3 -179°; C5-C6-C7-C8 -73°; C6-C7-C8-C9 -104°; C8-C9-S10-N11 168°; C9-S10-N11-H34 121°; N1 on C2 axial; C7 on C6 equatorial; C7 on C8 axial; S10 on C9 equatorial; N18 on C17 equatorial", "delta_e_ev": 0.000}
{"conformer": "2", "shape": "H20-N1-C2-C3 -178°; C5-C6-C7-C8 -166°; C6-C7-C8-C9 -136°; C8-C9-S10-N11 168°; C9-S10-N11-H34 -115°; N1 on C2 axial; C7 on C6 equatorial; C7 on C8 axial; S10 on C9 equatorial; N18 on C17 equatorial", "delta_e_ev": 0.021}
{"conformer": "3", "shape": "H20-N1-C2-C3 -59°; C5-C6-C7-C8 -171°; C6-C7-C8-C9 -139°; C8-C9-S10-N11 56°; C9-S10-N11-H34 -113°; N1 on C2 axial; C7 on C6 equatorial; C7 on C8 axial; S10 on C9 equatorial; N18 on C17 equatorial", "delta_e_ev": 0.024}
{"conformer": "4", "shape": "H20-N1-C2-C3 -92°; C5-C6-C7-C8 -99°; C6-C7-C8-C9 -106°; C8-C9-S10-N11 45°; C9-S10-N11-H34 -114°; N1 on C2 axial; C7 on C6 equatorial; C7 on C8 axial; S10 on C9 equatorial; N18 on C17 equatorial; hydrogen bond N11-H···N1 2.24 Å", "delta_e_ev": 0.030}
{"conformer": "5", "shape": "H20-N1-C2-C3 -59°; C5-C6-C7-C8 178°; C6-C7-C8-C9 -166°; C8-C9-S10-N11 -85°; C9-S10-N11-H34 116°; N1 on C2 axial; C7 on C6 equatorial; C7 on C8 axial; S10 on C9 equatorial; N18 on C17 equatorial", "delta_e_ev": 0.084}

## N[C@@H]1CCC[C@@H](C[C@H]2[C@@H](N)CCC[C@@H]2S(N)(=O)=O)C1

{"conformer": "1", "shape": "H20-N1-C2-C3 71°; C5-C6-C7-C8 179°; C6-C7-C8-C9 141°; C8-C9-N10-H34 -180°; C13-C14-S15-N16 75°; N1 on C2 equatorial; C7 on C6 axial; C7 on C8 axial; N10 on C9 equatorial; S15 on C14 axial", "delta_e_ev": 0.000}
{"conformer": "2", "shape": "H20-N1-C2-C3 60°; C5-C6-C7-C8 -54°; C6-C7-C8-C9 172°; C8-C9-N10-H34 177°; C13-C14-S15-N16 170°; N1 on C2 equatorial; C7 on C6 axial; C7 on C8 axial; N10 on C9 equatorial; S15 on C14 axial", "delta_e_ev": 0.022}
{"conformer": "3", "shape": "H20-N1-C2-C3 59°; C5-C6-C7-C8 -177°; C6-C7-C8-C9 96°; C8-C9-N10-H34 -67°; C13-C14-S15-N16 -69°; hydrogen bond N16-H···N1 2.08 Å", "delta_e_ev": 0.046}
{"conformer": "4", "shape": "H20-N1-C2-C3 58°; C5-C6-C7-C8 -176°; C6-C7-C8-C9 95°; C8-C9-N10-H34 60°; C13-C14-S15-N16 -70°; hydrogen bond N16-H···N1 2.06 Å", "delta_e_ev": 0.081}
{"conformer": "5", "shape": "H20-N1-C2-C3 -180°; C5-C6-C7-C8 -174°; C6-C7-C8-C9 132°; C8-C9-N10-H34 179°; C13-C14-S15-N16 -61°; N1 on C2 equatorial; C7 on C6 axial; C7 on C8 axial; N10 on C9 equatorial; S15 on C14 axial", "delta_e_ev": 0.088}

## O=CCC(=O)Nc1cccc([N+](=O)[O-])c1

{"conformer": "1", "shape": "O1-C2-C3-C4 -1°; C2-C3-C4-O5 -179°; C3-C4-N6-C7 -180°; C4-N6-C7-C8 0°; C10-C11-N12-O13 -180°; hydrogen bond N6-H···O1 1.88 Å", "delta_e_ev": 0.000}
{"conformer": "2", "shape": "O1-C2-C3-C4 -2°; C2-C3-C4-O5 -177°; C3-C4-N6-C7 180°; C4-N6-C7-C8 178°; C10-C11-N12-O13 -2°; hydrogen bond N6-H···O1 1.88 Å", "delta_e_ev": 0.021}
{"conformer": "3", "shape": "O1-C2-C3-C4 134°; C2-C3-C4-O5 59°; C3-C4-N6-C7 179°; C4-N6-C7-C8 -1°; C10-C11-N12-O13 -1°", "delta_e_ev": 0.105}

## N#CC[C@@H](N)CS

{"conformer": "1", "shape": "C2-C3-C4-N5 -178°; C3-C4-N5-H11 -169°; C3-C4-C6-S7 -62°; C4-C6-S7-H15 83°", "delta_e_ev": 0.000}
{"conformer": "2", "shape": "C2-C3-C4-N5 62°; C3-C4-N5-H11 -54°; C3-C4-C6-S7 -58°; C4-C6-S7-H15 -50°", "delta_e_ev": 0.011}
{"conformer": "3", "shape": "C2-C3-C4-N5 -63°; C3-C4-N5-H11 62°; C3-C4-C6-S7 177°; C4-C6-S7-H15 -70°", "delta_e_ev": 0.012}
{"conformer": "4", "shape": "C2-C3-C4-N5 -62°; C3-C4-N5-H11 -174°; C3-C4-C6-S7 176°; C4-C6-S7-H15 79°", "delta_e_ev": 0.023}
{"conformer": "5", "shape": "C2-C3-C4-N5 178°; C3-C4-N5-H11 -177°; C3-C4-C6-S7 180°; C4-C6-S7-H15 82°", "delta_e_ev": 0.030}

15
N#CC[C@@H](N)CS conformer 1, 0.000 eV
N -1.64 -2.58 -0.52
C -0.68 -1.94 -0.51
C 0.52 -1.10 -0.48
C 0.43 -0.01 0.60
N 1.65 0.77 0.49
C -0.86 0.80 0.51
S -1.07 1.71 -1.05
H 0.64 -0.63 -1.46
H 1.39 -1.71 -0.29
H 0.43 -0.50 1.57
H 1.74 1.39 1.29
H 1.61 1.36 -0.33
H -0.86 1.56 1.28
H -1.74 0.17 0.66
H -1.57 0.70 -1.76

15
N#CC[C@@H](N)CS conformer 2, 0.011 eV
N -3.03 1.28 -0.79
C -2.14 0.55 -0.80
C -0.97 -0.33 -0.77
C 0.24 0.40 -0.17
N -0.06 0.77 1.20
C 1.48 -0.49 -0.20
S 1.32 -2.06 0.68
H -0.75 -0.66 -1.78
H -1.20 -1.21 -0.17
H 0.46 1.26 -0.81
H -0.92 1.31 1.24
H 0.67 1.37 1.57
H 2.32 0.07 0.22
H 1.74 -0.75 -1.22
H 0.84 -1.52 1.81

15
N#CC[C@@H](N)CS conformer 3, 0.012 eV
N 0.14 1.80 -2.48
C 0.69 1.24 -1.63
C 1.32 0.51 -0.53
C 0.28 0.00 0.47
N -0.39 1.15 1.06
C -0.65 -1.02 -0.20
S -1.86 -1.73 0.94
H 1.90 -0.32 -0.95
H 2.01 1.18 -0.02
H 0.83 -0.50 1.26
H -0.88 1.67 0.35
H -1.09 0.82 1.71
H -0.08 -1.82 -0.66
H -1.23 -0.53 -0.98
H -0.99 -2.44 1.66

15
N#CC[C@@H](N)CS conformer 4, 0.023 eV
N -1.58 -0.86 2.38
C -1.54 -0.75 1.23
C -1.43 -0.59 -0.22
C -0.17 0.19 -0.59
N -0.25 1.52 -0.00
C 1.08 -0.61 -0.22
S 2.63 0.17 -0.73
H -2.31 -0.04 -0.57
H -1.43 -1.57 -0.68
H -0.18 0.32 -1.68
H 0.52 2.09 -0.32
H -0.20 1.46 1.01
H 1.07 -1.57 -0.74
H 1.11 -0.82 0.85
H 2.69 1.06 0.27

## COc1ccc(C(CCC(=O)O)(OC)OC)cc1

{"conformer": "1", "shape": "C1-O2-C3-C4 180°; C5-C6-C7-C8 70°; C6-C7-C8-C9 62°; C7-C8-C9-C10 176°; C8-C9-C10-O11 0°", "delta_e_ev": 0.000}
{"conformer": "2", "shape": "C1-O2-C3-C4 1°; C5-C6-C7-C8 106°; C6-C7-C8-C9 -61°; C7-C8-C9-C10 89°; C8-C9-C10-O11 29°", "delta_e_ev": 0.023}
{"conformer": "3", "shape": "C1-O2-C3-C4 -179°; C5-C6-C7-C8 88°; C6-C7-C8-C9 -64°; C7-C8-C9-C10 -74°; C8-C9-C10-O11 -53°", "delta_e_ev": 0.071}
{"conformer": "4", "shape": "C1-O2-C3-C4 0°; C5-C6-C7-C8 90°; C6-C7-C8-C9 -56°; C7-C8-C9-C10 86°; C8-C9-C10-O11 25°", "delta_e_ev": 0.072}
{"conformer": "5", "shape": "C1-O2-C3-C4 -1°; C5-C6-C7-C8 87°; C6-C7-C8-C9 59°; C7-C8-C9-C10 176°; C8-C9-C10-O11 -96°", "delta_e_ev": 0.102}

## C[Si](C)(C)/C=C\c1cccc(C(F)F)c1

{"conformer": "1", "shape": "C1-Si2-C5-C6 31°; C5-C6-C7-C8 -137°; C10-C11-C12-F13 -117°", "delta_e_ev": 0.000}
{"conformer": "2", "shape": "C1-Si2-C5-C6 -149°; C5-C6-C7-C8 137°; C10-C11-C12-F13 -29°", "delta_e_ev": 0.004}
{"conformer": "3", "shape": "C1-Si2-C5-C6 -151°; C5-C6-C7-C8 139°; C10-C11-C12-F13 148°", "delta_e_ev": 0.020}
{"conformer": "4", "shape": "C1-Si2-C5-C6 32°; C5-C6-C7-C8 50°; C10-C11-C12-F13 131°", "delta_e_ev": 0.027}
{"conformer": "5", "shape": "C1-Si2-C5-C6 148°; C5-C6-C7-C8 47°; C10-C11-C12-F13 154°", "delta_e_ev": 0.029}